## Bond dissociation enthalpy by substituent (calculated, gas phase, 298.15 K, from a machine-learned potential, ±2 kJ/mol)

substituent,molecule,product,bond dissociation enthalpy (kJ/mol)
propargyl,C#CCc1ccc(-c2cccs2)cc1,C#CCc1c[c]c(-c2cccs2)cc1 + [H],468.5
H,c1ccc(-c2cccs2)cc1,[c]1ccccc1-c1cccs1 + [H],469.8
methylthio,CSc1ccc(-c2cccs2)cc1,CSc1c[c]c(-c2cccs2)cc1 + [H],470.5
methoxy,COc1ccc(-c2cccs2)cc1,COc1c[c]c(-c2cccs2)cc1 + [H],470.6
chloro,Clc1ccc(-c2cccs2)cc1,Clc1c[c]c(-c2cccs2)cc1 + [H],470.9
hydroxy,Oc1ccc(-c2cccs2)cc1,Oc1c[c]c(-c2cccs2)cc1 + [H],471.7
trifluoromethyl,FC(F)(F)c1ccc(-c2cccs2)cc1,FC(F)(F)c1c[c]c(-c2cccs2)cc1 + [H],473.6

substituent,molecule,product,bond dissociation enthalpy (kJ/mol)
H,c1ccc(CC2CO2)cc1,[c]1ccccc1CC1CO1 + [H],470.4
chloromethyl,ClCc1cccc(CC2CO2)c1,ClCc1cc[c]c(CC2CO2)c1 + [H],471.9
phenyl,c1ccc(-c2cccc(CC3CO3)c2)cc1,[c]1ccc(-c2ccccc2)cc1CC1CO1 + [H],472.0
methylsulfonyl,CS(=O)(=O)c1cccc(CC2CO2)c1,CS(=O)(=O)c1cc[c]c(CC2CO2)c1 + [H],472.0
4-pyridyl,c1cc(CC2CO2)cc(-c2ccncc2)c1,[c]1ccc(-c2ccncc2)cc1CC1CO1 + [H],472.2
methylthio,CSc1cccc(CC2CO2)c1,CSc1cc[c]c(CC2CO2)c1 + [H],473.8
hydroxy,Oc1cccc(CC2CO2)c1,Oc1cc[c]c(CC2CO2)c1 + [H],475.2